Proton affinities, computed (gas phase, 298.15 K, machine-learned potential, ±0.02 eV):

FC(F)(F)C1COCS1

ion formed: atom | proton affinity (eV)
FC(F)(F)C1COC[SH+]1: S | 8.084
FC(F)(F)C1C[OH+]CS1: O | 7.805

FC(F)(F)C1NCCN1

FC(F)(F)C1NCC[NH2+]1: N | 9.256

FC(F)(F)N1CCCN1

FC(F)(F)N1CCC[NH2+]1: N | 9.047
FC(F)(F)[NH+]1CCCN1: N | 8.763